Electron affinities of radicals (computed, gas phase, 298.15 K, ±0.6 kcal/mol)

| radical | anion | electron affinity (kcal/mol) |
| --- | --- | --- |
| C[CH]S(=O)(=O)NCCc1ccccc1 | C[CH-]S(=O)(=O)NCCc1ccccc1 | 45.5 |
| CCS(=O)(=O)[N]CCc1ccccc1 | CCS(=O)(=O)[N-]CCc1ccccc1 | 69.7 |